# Reaction enthalpies from bond strengths (computed, isolated molecules, 298.15 K, bond dissociation enthalpies in kJ/mol, ±2 kJ/mol)

N#Cc1cc(O)[nH]n1 + Cl -> Oc1cc(Cl)n[nH]1 + C#N; broken C-C in N#Cc1cc(O)[nH]n1 570.0, Cl-H in Cl 431.1; formed C-Cl in Oc1cc(Cl)n[nH]1 415.7, C-H in C#N 528.3; ΔH 1001.1 - 944.0 = 57.1 kJ/mol

c1ncc2c(n1)CNCC2 + Cl -> ClC1CNCc2ncncc21 + [H][H]; broken C-H in c1ncc2c(n1)CNCC2 366.0, Cl-H in Cl 431.1; formed C-Cl in ClC1CNCc2ncncc21 304.6, H-H in [H][H] 435.4; ΔH 797.1 - 740.0 = 57.1 kJ/mol